Reaction thermochemistry (computed, gas phase, 298.15 K, ±3 kJ/mol)

| reaction | ΔH (kJ/mol) | Gibbs energy of reaction (kJ/mol) | log10 K |
| --- | --- | --- | --- |
| CC(=O)NC1CCN(C(F)(F)F)CC1 + water (O) ⇌ acetic acid (CC(=O)O) + NC1CCN(C(F)(F)F)CC1 | 22 | 18 | -3.1 |
| CC(=O)NC1CCN(C(F)(F)F)CC1 + chlorine (ClCl) ⇌ O=C(CCl)NC1CCN(C(F)(F)F)CC1 + hydrogen chloride (Cl) | -113 | -108 | 18.9 |
| CC(=O)NC1CCN(C(F)(F)F)CC1 + methane (C) ⇌ ethane (CC) + O=CNC1CCN(C(F)(F)F)CC1 | 37 | 36 | -6.3 |
| CC(=O)NC1CCN(C(F)(F)F)CC1 + chlorine (ClCl) ⇌ CC(=O)NC1CCN(C(F)(F)F)C(Cl)C1 + hydrogen chloride (Cl) | -129 | -126 | 22.0 |
| CC(=O)NC1CCN(C(N)=O)CC1 + methane (C) ⇌ ethane (CC) + NC(=O)N1CCC(NC=O)CC1 | 37 | 36 | -6.3 |
| CC(=O)NC1CCN(C(N)=O)CC1 + chlorine (ClCl) ⇌ CC(=O)NC1(Cl)CCN(C(N)=O)CC1 + hydrogen chloride (Cl) | -125 | -120 | 21.0 |
| CC(=O)NC1CCN(C(N)=O)CC1 + water (O) ⇌ acetic acid (CC(=O)O) + NC(=O)N1CCC(N)CC1 | 26 | 21 | -3.6 |
| CC(=O)NC1CCN(C(N)=O)CC1 + chlorine (ClCl) ⇌ CC(=O)NC1CCN(C(N)=O)CC1Cl + hydrogen chloride (Cl) | -122 | -120 | 21.1 |
| CC(=O)NC1CCN(C)CC1 + chlorine (ClCl) ⇌ CC(=O)NC1CCN(C)C(Cl)C1 + hydrogen chloride (Cl) | -156 | -152 | 26.6 |
| CC(=O)NC1CCN(C)CC1 + chlorine (ClCl) ⇌ CN1CCC(NC(=O)CCl)CC1 + hydrogen chloride (Cl) | -114 | -109 | 19.1 |
| CC(=O)NC1CCN(C)CC1 + methane (C) ⇌ ethane (CC) + CN1CCC(NC=O)CC1 | 37 | 36 | -6.3 |
| CC(=O)NC1CCN(C)CC1 + water (O) ⇌ acetic acid (CC(=O)O) + CN1CCC(N)CC1 | 24 | 20 | -3.5 |
| CC(=O)NC1CCN(C2CC2)CC1 + hydrogen ([H][H]) ⇌ CC(=O)NC1CCN(C(C)C)CC1 | -147 | -114 | 19.9 |
| CC(=O)NC1CCN(C2CC2)CC1 + chlorine (ClCl) ⇌ CC(=O)NC1CCN(C2CC2)CC1Cl + hydrogen chloride (Cl) | -131 | -127 | 22.3 |
| CC(=O)NC1CCN(C2CC2)CC1 + chlorine (ClCl) ⇌ CC(=O)NC1CCN(C2CC2)C(Cl)C1 + hydrogen chloride (Cl) | -149 | -147 | 25.7 |
| CC(=O)NC1CCN(C2CC2)CC1 + methane (C) ⇌ ethane (CC) + O=CNC1CCN(C2CC2)CC1 | 37 | 35 | -6.2 |
| CC(=O)NC1CCN(C=O)CC1 + chlorine (ClCl) ⇌ CC(=O)NC1CCN(C=O)C(Cl)C1 + hydrogen chloride (Cl) | -130 | -128 | 22.4 |
| CC(=O)NC1CCN(C=O)CC1 + chlorine (ClCl) ⇌ CC(=O)NC1(Cl)CCN(C=O)CC1 + hydrogen chloride (Cl) | -127 | -122 | 21.3 |
| CC(=O)NC1CCN(C=O)CC1 + methane (C) ⇌ ethane (CC) + O=CNC1CCN(C=O)CC1 | 37 | 37 | -6.4 |
| CC(=O)NC1CCN(C=O)CC1 + hydrogen peroxide (OO) ⇌ CC(=O)NC1CCN(C(=O)O)CC1 + water (O) | -343 | -337 | 59.0 |
| CC(=O)NC1CCN(CO)CC1 + chlorine (ClCl) ⇌ CC(=O)NC1CCN(C(O)Cl)CC1 + hydrogen chloride (Cl) | -153 | -151 | 26.4 |
| CC(=O)NC1CCN(CO)CC1 + water (O) ⇌ acetic acid (CC(=O)O) + NC1CCN(CO)CC1 | 21 | 16 | -2.7 |
| CC(=O)NC1CCN(CO)CC1 + chlorine (ClCl) ⇌ O=C(CCl)NC1CCN(CO)CC1 + hydrogen chloride (Cl) | -117 | -113 | 19.8 |
| CC(=O)NC1CCN(CO)CC1 + methane (C) ⇌ ethane (CC) + O=CNC1CCN(CO)CC1 | 34 | 31 | -5.5 |
| CC(=O)NC1CCN(Cc2ccccc2)CC1 + nitric acid (O[N+](=O)[O-]) ⇌ CC(=O)NC1CCN(Cc2ccccc2[N+](=O)[O-])CC1 + water (O) | -123 | -115 | 20.1 |
| CC(=O)NC1CCN(Cc2ccccc2)CC1 + methane (C) ⇌ CC(=O)NC1CCN(C)CC1 + toluene (Cc1ccccc1) | 18 | 4 | -0.7 |
| CC(=O)NC1CCN(Cc2ccccc2)CC1 + chlorine (ClCl) ⇌ CC(=O)NC1CCN(Cc2ccccc2)C(Cl)C1 + hydrogen chloride (Cl) | -157 | -153 | 26.7 |
| CC(=O)NC1CCN(Cc2ccccc2)CC1 + chlorine (ClCl) ⇌ CC(=O)NC1CCN(Cc2ccccc2Cl)CC1 + hydrogen chloride (Cl) | -122 | -118 | 20.7 |
| CC(=O)NC1CCN(Cl)CC1 + methane (C) ⇌ ethane (CC) + O=CNC1CCN(Cl)CC1 | 42 | 42 | -7.3 |
| CC(=O)NC1CCN(Cl)CC1 + chlorine (ClCl) ⇌ O=C(CCl)NC1CCN(Cl)CC1 + hydrogen chloride (Cl) | -109 | -103 | 18.0 |
| CC(=O)NC1CCN(Cl)CC1 + chlorine (ClCl) ⇌ CC(=O)NC1(Cl)CCN(Cl)CC1 + hydrogen chloride (Cl) | -125 | -120 | 21.0 |
| CC(=O)NC1CCN(Cl)CC1 + water (O) ⇌ acetic acid (CC(=O)O) + NC1CCN(Cl)CC1 | 23 | 19 | -3.3 |